Enthalpies of isomers (computed, isolated molecules, 298.15 K)

**C13H14O (±1 kJ/mol)**

isomer,ΔH relative to the lowest isomer listed (kJ/mol)
C#CC[C@H](O)/C=C\c1ccc(C)cc1,7
C#CC[C@H](O)/C=C/c1ccc(C)cc1,0

**C8H16BF2NO2 (±1 kJ/mol)**

isomer,ΔH relative to the lowest isomer listed (kJ/mol)
N[C@H]1[C@H](B(O)O)CCCC[C@H]1C(F)F,17
N[C@H]1[C@@H](B(O)O)CCCC[C@@H]1C(F)F,3
N[C@@H]1[C@H](B(O)O)CCCC[C@@H]1C(F)F,2
N[C@H]1[C@H](B(O)O)CCCC[C@@H]1C(F)F,0

**C4H8O2S (±1.4 kJ/mol)**

isomer,ΔH relative to the lowest isomer listed (kJ/mol)
C=CC(O)(O)CS,8
CSCC(=O)CO,0

**C11H10F3NO (±1.1 kJ/mol)**

isomer,ΔH relative to the lowest isomer listed (kJ/mol)
Cc1ccc([C@H]2NC(=O)[C@H]2C(F)(F)F)cc1,9
Cc1ccc([C@H]2NC(=O)[C@@H]2C(F)(F)F)cc1,0

**C7H9NO3 (±2 kJ/mol)**

isomer,ΔH relative to the lowest isomer listed (kJ/mol)
CC(=O)CC=C=CC[N+](=O)[O-],375
C=CC/C=C/C(=O)C[N+](=O)[O-],345
COC(=O)CC=C=CC(N)=O,30
CC(=O)NC=C=CCC(=O)O,17
CC(=O)NCC=C=CC(=O)O,16
CC(=O)NCC(=O)/C=C/C=O,0

**C14H20ClF3N4O (±1.4 kJ/mol)**

isomer,ΔH relative to the lowest isomer listed (kJ/mol)
Cc1nnc(Cl)n1[C@H](C)[C@@]12CNCC[C@H]1CC[C@H]2OC(F)(F)F,34
Cc1nnc(Cl)n1[C@H](C)[C@@]12CNCC[C@H]1CC[C@@H]2OC(F)(F)F,22
Cc1nnc(Cl)n1[C@H](C)[C@]12CNCC[C@@H]1CC[C@H]2OC(F)(F)F,17
Cc1nnc(Cl)n1[C@H](C)[C@]12CNCC[C@H]1CC[C@@H]2OC(F)(F)F,0

**C7H10N2 (±0.8 kJ/mol)**

isomer,ΔH relative to the lowest isomer listed (kJ/mol)
C=C(C)[C@H]1N[C@@H]1CC#N,3
C=C(C)[C@H]1N[C@H]1CC#N,0

**C9H14O (±0.8 kJ/mol)**

isomer,ΔH relative to the lowest isomer listed (kJ/mol)
C=C/C=C/O[C@H](C=C)CC,0
C=C/C=C\O[C@H](C=C)CC,0